# Computed effects of one substituent (isolated molecules, 298.15 K, from a machine-learned potential, ±2 kJ/mol)

## Bond dissociation enthalpy

substituent	molecule	product	bond dissociation enthalpy (kJ/mol)
4-methylphenyl	Cc1ccc(CN(C=O)CF)cc1	Cc1ccc(CN([C]=O)CF)cc1 + [H]	396
vinyl	C=CCN(C=O)CF	C=CCN([C]=O)CF + [H]	396
H	CN(C=O)CF	CN([C]=O)CF + [H]	396
trimethylsilyl	C[Si](C)(C)CN(C=O)CF	C[Si](C)(C)CN([C]=O)CF + [H]	396
phenyl	O=CN(CF)Cc1ccccc1	O=[C]N(CF)Cc1ccccc1 + [H]	396
hydroxy	O=CN(CO)CF	O=[C]N(CO)CF + [H]	400

## Deprotonation enthalpy

substituent	molecule	product	deprotonation enthalpy (kJ/mol)
ethynyl	C#CC(=O)CC(=O)CC(=O)O	C#CC(=O)[CH-]C(=O)CC(=O)O	1320
H	O=CCC(=O)CC(=O)O	O=C[CH-]C(=O)CC(=O)O	1329
methylsulfinyl	CS(=O)C(=O)CC(=O)CC(=O)O	CS(=O)C(=O)[CH-]C(=O)CC(=O)O	1342
methyl	CC(=O)CC(=O)CC(=O)O	CC(=O)[CH-]C(=O)CC(=O)O	1348
methoxy	COC(=O)CC(=O)CC(=O)O	COC(=O)[CH-]C(=O)CC(=O)O	1351
dimethylphosphino	CP(C)C(=O)CC(=O)CC(=O)O	CP(C)C(=O)[CH-]C(=O)CC(=O)O	1387

## Proton affinity

substituent	molecule	product	proton affinity (kJ/mol)
cyano	N#CC(Br)NC(=O)c1ccccc1	N#CC(Br)NC(=[OH+])c1ccccc1	842
nitro	O=C(NC(Br)[N+](=O)[O-])c1ccccc1	O=[N+]([O-])C(Br)NC(=[OH+])c1ccccc1	845
fluoro	O=C(NC(F)Br)c1ccccc1	[OH+]=C(NC(F)Br)c1ccccc1	856
trifluoromethyl	O=C(NC(Br)C(F)(F)F)c1ccccc1	[OH+]=C(NC(Br)C(F)(F)F)c1ccccc1	858
chloro	O=C(NC(Cl)Br)c1ccccc1	[OH+]=C(NC(Cl)Br)c1ccccc1	863
bromo	O=C(NC(Br)Br)c1ccccc1	[OH+]=C(NC(Br)Br)c1ccccc1	866
hydroxy	O=C(NC(O)Br)c1ccccc1	OC(Br)NC(=[OH+])c1ccccc1	870
mercapto	O=C(NC(S)Br)c1ccccc1	[OH+]=C(NC(S)Br)c1ccccc1	875
formyl	O=CC(Br)NC(=O)c1ccccc1	O=CC(Br)NC(=[OH+])c1ccccc1	876
ethynyl	C#CC(Br)NC(=O)c1ccccc1	C#CC(Br)NC(=[OH+])c1ccccc1	877
H	O=C(NCBr)c1ccccc1	[OH+]=C(NCBr)c1ccccc1	880
methylthio	CSC(Br)NC(=O)c1ccccc1	CSC(Br)NC(=[OH+])c1ccccc1	883
methylsulfonyl	CS(=O)(=O)C(Br)NC(=O)c1ccccc1	CS(=O)(=O)C(Br)NC(=[OH+])c1ccccc1	886
vinyl	C=CC(Br)NC(=O)c1ccccc1	C=CC(Br)NC(=[OH+])c1ccccc1	887
carboxy	O=C(NC(Br)C(=O)O)c1ccccc1	O=C(O)C(Br)NC(=[OH+])c1ccccc1	887
hydroxymethyl	O=C(NC(Br)CO)c1ccccc1	OCC(Br)NC(=[OH+])c1ccccc1	887
acetyl	CC(=O)C(Br)NC(=O)c1ccccc1	CC(=O)C(Br)NC(=[OH+])c1ccccc1	888
amino	NC(Br)NC(=O)c1ccccc1	NC(Br)NC(=[OH+])c1ccccc1	888
methyl	CC(Br)NC(=O)c1ccccc1	CC(Br)NC(=[OH+])c1ccccc1	889
methoxycarbonyl	COC(=O)C(Br)NC(=O)c1ccccc1	COC(=O)C(Br)NC(=[OH+])c1ccccc1	890
ethyl	CCC(Br)NC(=O)c1ccccc1	CCC(Br)NC(=[OH+])c1ccccc1	893
isopropyl	CC(C)C(Br)NC(=O)c1ccccc1	CC(C)C(Br)NC(=[OH+])c1ccccc1	895
methoxy	COC(Br)NC(=O)c1ccccc1	COC(Br)NC(=[OH+])c1ccccc1	896
phenyl	O=C(NC(Br)c1ccccc1)c1ccccc1	[OH+]=C(NC(Br)c1ccccc1)c1ccccc1	897
cyclopropyl	O=C(NC(Br)C1CC1)c1ccccc1	[OH+]=C(NC(Br)C1CC1)c1ccccc1	901
tert-butyl	CC(C)(C)C(Br)NC(=O)c1ccccc1	CC(C)(C)C(Br)NC(=[OH+])c1ccccc1	901
benzyl	O=C(NC(Br)Cc1ccccc1)c1ccccc1	[OH+]=C(NC(Br)Cc1ccccc1)c1ccccc1	903
acetoxy	CC(=O)OC(Br)NC(=O)c1ccccc1	CC(=O)OC(Br)NC(=[OH+])c1ccccc1	904
carbamoyl	NC(=O)C(Br)NC(=O)c1ccccc1	NC(=O)C(Br)NC(=[OH+])c1ccccc1	907
aminomethyl	NCC(Br)NC(=O)c1ccccc1	NCC(Br)NC(=[OH+])c1ccccc1	908
dimethylamino	CN(C)C(Br)NC(=O)c1ccccc1	CN(C)C(Br)NC(=[OH+])c1ccccc1	924
acetamido	CC(=O)NC(Br)NC(=O)c1ccccc1	CC(=O)NC(Br)NC(=[OH+])c1ccccc1	926